# Vibrations, calculated (isolated molecules, harmonic)

## O=C[C@@H]1C(=O)N[C@H]1F, C4H4FNO2

Vibrational wavenumbers, cm⁻¹: 69, 90, 182, 205, 331, 436, 495, 522, 637, 705, 755, 846, 979, 1012, 1042, 1061, 1108, 1158, 1170, 1305, 1328, 1399, 1402, 1423, 1770, 1880, 2978, 3119, 3151, 3628
Zero-point energy: 216 kJ/mol
Entropy at 298.15 K (vibrations below 60 cm^-1 counted as 60): 358.8 J/(mol K)
Rotational constants (GHz): 2.396, 2.181, 1.327

## C=CC(Cc1ccncc1)(OC)OC, C11H15NO2

Vibrational wavenumbers, cm⁻¹: 32, 55, 72, 86, 99, 119, 166, 199, 206, 240, 258, 299, 319, 355, 387, 390, 472, 499, 564, 581, 620, 678, 717, 728, 765, 829, 863, 886, 888, 965, 972, 982, 1003, 1009, 1029, 1048, 1094, 1094, 1109, 1121, 1167, 1183, 1188, 1190, 1215, 1226, 1240, 1252, 1261, 1293, 1325, 1353, 1373, 1446, 1451, 1470, 1478, 1481, 1497, 1509, 1518, 1527, 1532, 1609, 1648, 1695, 3028, 3033, 3057, 3098, 3102, 3116, 3144, 3148, 3157, 3168, 3172, 3177, 3190, 3208, 3255
Zero-point energy: 640 kJ/mol
Entropy at 298.15 K (vibrations below 60 cm^-1 counted as 60): 497.2 J/(mol K)
Rotational constants (GHz): 1.267, 0.433, 0.410

## CCNC(=O)NC1CC1, C6H12N2O

Vibrational wavenumbers, cm⁻¹: 50, 76, 106, 129, 148, 226, 308, 345, 380, 446, 466, 538, 582, 681, 772, 780, 792, 848, 855, 911, 952, 978, 1046, 1058, 1084, 1108, 1141, 1164, 1185, 1207, 1212, 1252, 1314, 1353, 1396, 1407, 1418, 1449, 1465, 1487, 1500, 1511, 1512, 1565, 1762, 3038, 3068, 3108, 3127, 3127, 3139, 3148, 3159, 3240, 3255, 3618, 3634
Zero-point energy: 482 kJ/mol
Entropy at 298.15 K (vibrations below 60 cm^-1 counted as 60): 409.2 J/(mol K)
Rotational constants (GHz): 3.101, 0.935, 0.793

## NC(=O)[C@@H]1[C@@H]2CCCC[C@@]12/C=N/O, C9H14N2O2

Vibrational wavenumbers, cm⁻¹: 36, 75, 91, 139, 164, 197, 234, 253, 302, 304, 331, 348, 392, 428, 463, 504, 522, 543, 575, 591, 702, 734, 748, 785, 827, 846, 851, 894, 933, 961, 973, 985, 1008, 1030, 1039, 1049, 1100, 1124, 1155, 1175, 1186, 1235, 1268, 1277, 1292, 1314, 1321, 1334, 1352, 1364, 1375, 1447, 1457, 1480, 1493, 1498, 1503, 1518, 1630, 1684, 1763, 3025, 3049, 3055, 3065, 3078, 3089, 3102, 3113, 3126, 3145, 3147, 3600, 3736, 3844
Zero-point energy: 600 kJ/mol
Entropy at 298.15 K (vibrations below 60 cm^-1 counted as 60): 458.3 J/(mol K)
Rotational constants (GHz): 0.994, 0.695, 0.526